## Computed isomers (gas phase, 298.15 K)

### C11H9F3S (±0.2 kcal/mol)

isomer	ΔH relative to the lowest isomer listed (kcal/mol)
FC(F)(F)c1ccc(/C=C\C=C/S)cc1	2.2
FC(F)(F)c1ccc(/C=C\C=C\S)cc1	2.2
FC(F)(F)c1ccc(/C=C/C=C\S)cc1	0.0
FC(F)(F)c1ccc(/C=C/C=C/S)cc1	0.0

### C7H15NO3S (±0.2 kcal/mol)

isomer	ΔH relative to the lowest isomer listed (kcal/mol)
CC(=O)O[C@H](C[S@@](C)=O)N(C)C	0.2
CC(=O)O[C@H](C[S@](C)=O)N(C)C	0.0

### C13H24N2 (±0.7 kcal/mol)

isomer	ΔH relative to the lowest isomer listed (kcal/mol)
C1CC[C@H]2CC[C@@H]3NCN[C@H]3CC[C@@H]2C1	3.1
C1CC[C@H]2[C@H](C1)CN[C@H]1CCNCC[C@H]21	0.0

### C5H9NS (±0.17 kcal/mol)

isomer	ΔH relative to the lowest isomer listed (kcal/mol)
C1C[C@H]2CN[C@@H]2S1	25.0
C1C[C@H]2CN[C@H]2S1	0.0

### C11H19N (±0.2 kcal/mol)

isomer	ΔH relative to the lowest isomer listed (kcal/mol)
C1CC[C@H]2[C@H](C1)C[C@@H]1CNC[C@H]12	18.9
C1CC[C@H]2[C@@H](C1)C[C@H]1CNC[C@H]12	4.8
C1CC[C@H]2[C@H](C1)C[C@H]1CNC[C@H]12	1.5
C1CC[C@H]2[C@H](C1)C[C@@H]1CNC[C@@H]12	0.0

### C10H14N4O (±0.7 kcal/mol)

isomer	ΔH relative to the lowest isomer listed (kcal/mol)
COc1cnc(/C=C/[C@H]2CCNC2)nn1	26.1
Cc1cc([C@H](C(C)C)n2ccnn2)on1	25.0
O[C@H]1C[C@@H]2CC[C@]2(/C=N/c2c[nH]nn2)C1	23.8
NC[C@H]1CCC[C@@H]1C(=O)c1cncnn1	6.8
O=C(c1cnn[nH]1)[C@H]1CN[C@@H]2CCC[C@@H]21	0.0

### C13H9BrN4O2S (±0.9 kcal/mol)

isomer	ΔH relative to the lowest isomer listed (kcal/mol)
O=S(=O)(Nc1ccc2ccncc2c1)c1cnnc(Br)c1	6.1
O=S(=O)(Nc1ccc(Br)nn1)c1nccc2ccccc12	0.0

### C12H12OS (±0.2 kcal/mol)

isomer	ΔH relative to the lowest isomer listed (kcal/mol)
CC(=O)[C@@H]1C=C[C@@H](c2cccs2)C=C1	0.4
CC(=O)[C@@H]1C=C[C@H](c2cccs2)C=C1	0.0